**Heats of reaction, computed (gas phase, 298.15 K, ±3 kJ/mol)**

| reaction | type | heat of reaction (kJ/mol) |
| --- | --- | --- |
| ONCCOc1cc(O)cc(Cl)n1 + chlorine (ClCl) → ONCCOc1nc(Cl)cc(O)c1Cl + hydrogen chloride (Cl) | chlorination of the aromatic ring | -126.2 |
| ONCCOc1cc(O)cc(Cl)n1 + chlorine (ClCl) → ONC(Cl)COc1cc(O)cc(Cl)n1 + hydrogen chloride (Cl) | chlorination of a saturated carbon | -133.7 |
| ONCN1CC(F)C(F)C1 + chlorine (ClCl) → ONCN1CC(F)C(F)C1Cl + hydrogen chloride (Cl) | chlorination of a saturated carbon | -140.4 |
| ONCN1CC(F)C(F)C1 + chlorine (ClCl) → ONC(Cl)N1CC(F)C(F)C1 + hydrogen chloride (Cl) | chlorination of a saturated carbon | -147.0 |
| ONCNc1nnn[nH]1 + chlorine (ClCl) → ONC(Cl)Nc1nnn[nH]1 + hydrogen chloride (Cl) | chlorination of a saturated carbon | -128.4 |
| ONCOc1c(Cl)cc(Cl)c(F)c1F + nitric acid (O[N+](=O)[O-]) → O=[N+]([O-])c1c(Cl)c(F)c(F)c(OCNO)c1Cl + water (O) | nitration of the aromatic ring with nitric acid | -78.5 |
| ONCOc1c(Cl)cc(Cl)c(F)c1F + chlorine (ClCl) → ONC(Cl)Oc1c(Cl)cc(Cl)c(F)c1F + hydrogen chloride (Cl) | chlorination of a saturated carbon | -119.4 |
| ONCOc1nc[nH]n1 + nitric acid (O[N+](=O)[O-]) → O=[N+]([O-])c1nc(OCNO)n[nH]1 + water (O) | nitration of the aromatic ring with nitric acid | -93.7 |
| ONCOc1nc[nH]n1 + chlorine (ClCl) → ONC(Cl)Oc1nc[nH]n1 + hydrogen chloride (Cl) | chlorination of a saturated carbon | -118.4 |
| ONCSC1CSCC1C#Cc1ncn[nH]1 + methane (C) → C#Cc1ncn[nH]1 + CC1CSCC1SCNO | exchange of groups with methane | 42.1 |
| ONCSC1CSCC1C#Cc1ncn[nH]1 + methane (C) → C#CC1CSCC1SCNO + Cc1ncn[nH]1 | exchange of groups with methane | 28.7 |
| ONCc1cnon1 + chlorine (ClCl) → ONCc1nonc1Cl + hydrogen chloride (Cl) | chlorination of the aromatic ring | -102.6 |
| ONCc1cocn1 + chlorine (ClCl) → ONCc1ncoc1Cl + hydrogen chloride (Cl) | chlorination of the aromatic ring | -107.3 |
| ONCc1cocn1 + chlorine (ClCl) → ONC(Cl)c1cocn1 + hydrogen chloride (Cl) | chlorination of a saturated carbon | -129.2 |
| ONCc1nnsn1 + chlorine (ClCl) → ONC(Cl)c1nnsn1 + hydrogen chloride (Cl) | chlorination of a saturated carbon | -119.1 |
| ONc1c[nH]nn1 + chlorine (ClCl) → ONc1nn[nH]c1Cl + hydrogen chloride (Cl) | chlorination of the aromatic ring | -99.8 |
| ONc1c[nH]nn1 + nitric acid (O[N+](=O)[O-]) → O=[N+]([O-])c1[nH]nnc1NO + water (O) | nitration of the aromatic ring with nitric acid | -100.7 |
| ONc1cc(F)cnn1 + chlorine (ClCl) → ONc1cc(F)c(Cl)nn1 + hydrogen chloride (Cl) | chlorination of the aromatic ring | -111.7 |
| ONc1cc(F)cnn1 + nitric acid (O[N+](=O)[O-]) → O=[N+]([O-])c1c(F)cnnc1NO + water (O) | nitration of the aromatic ring with nitric acid | -76.9 |
| ONc1cc(S)co1 + chlorine (ClCl) → ONc1occ(S)c1Cl + hydrogen chloride (Cl) | chlorination of the aromatic ring | -108.4 |
| ONc1cc(S)co1 + chlorine (ClCl) → ONc1cc(S)c(Cl)o1 + hydrogen chloride (Cl) | chlorination of the aromatic ring | -106.3 |